Calculated enthalpies of isomers (gas phase, 298.15 K)

C10H10O2S (±2 kJ/mol)

isomer: enthalpy above the lowest of these (kJ/mol)
- CC#CCC(=S)OCc1ccco1: 197
- CC#CCC(=O)SCc1ccco1: 137
- C#CCCOC(=O)Cc1cccs1: 92
- CC#CCOC(=O)Cc1cccs1: 90
- C=CCC(=O)/C=C(\O)c1cccs1: 0

C4H3NO3 (±0.8 kJ/mol)

- C#C[C@@H]1O[C@@H]1[N+](=O)[O-]: 6
- C#C[C@@H]1O[C@H]1[N+](=O)[O-]: 0

C9H18BFN4O4SSi (±1.3 kJ/mol)

- CSC[C@@]([C@H](F)B(O)OC(=O)O)(n1ncnn1)[Si](C)(C)C: 4
- CSC[C@@]([C@@H](F)B(O)OC(=O)O)(n1ncnn1)[Si](C)(C)C: 0

C13H20N2O (±1.1 kJ/mol)

- C[C@@H](CCC(N)=O)[C@@H]1CCCc2[nH]ccc21: 2
- C[C@@H](CCC(N)=O)[C@H]1CCCc2[nH]ccc21: 0

C13H12O2 (±1 kJ/mol)

- C#C/C(O)=C\C(=O)Cc1ccc(C)cc1: 41
- C#C/C(O)=C/C(=O)Cc1ccc(C)cc1: 0

C11H16ClN (±2 kJ/mol)

- C#C[C@@]1(C)CN[C@@H]2C[C@H](C)[C@H](Cl)[C@@H]21: 198
- CN(C)[C@@H](Cl)CCc1ccccc1: 32
- CC(C)(C)CNc1cccc(Cl)c1: 8
- CC(C)(C)c1cccc(NCCl)c1: 0

C4H11NOSi (±0.7 kJ/mol)

- C[Si](C)(C)/C=N\O: 2
- C[Si](C)(C)/C=N/O: 0

C9H9NS (±0.9 kJ/mol)

- N#CC[C@@H]1C[C@H]1c1cccs1: 2
- N#CC[C@@H]1C[C@@H]1c1cccs1: 0